Computed electron affinities of radicals (isolated molecules, 298.15 K, ±3 kJ/mol)

{"radical": "N#Cc1ccc(C=NOC(=O)[CH]S)cc1", "anion": "N#Cc1ccc(C=NOC(=O)[CH-]S)cc1", "electron_affinity_kj_per_mol": 219}
{"radical": "N#Cc1ccc(C=NOC(=O)C[S])cc1", "anion": "N#Cc1ccc(C=NOC(=O)C[S-])cc1", "electron_affinity_kj_per_mol": 273}